Geometry and vibrations (calculated, isolated molecules, Å, at the energy minimum)

**FC(F)(F)O[C@H]1O[C@H]1Cl, C3H2ClF3O2**

11
FC(F)(F)O[C@H]1O[C@H]1Cl
F -2.58 1.11 0.18
C -1.68 0.19 0.44
F -2.03 -0.95 -0.15
F -1.67 -0.04 1.75
O -0.48 0.64 0.00
C 0.57 -0.25 0.16
O 0.90 -1.05 -0.95
C 1.77 0.01 -0.61
Cl 1.85 1.36 -1.69
H 0.59 -0.74 1.13
H 2.75 -0.28 -0.26

Harmonic vibrations (cm^-1): 31, 82, 112, 200, 334, 398, 435, 498, 535, 615, 661, 700, 754, 842, 917, 944, 1100, 1149, 1173, 1217, 1267, 1298, 1325, 1354, 1479, 3180, 3194
Zero-point energy: 154.3 kJ/mol
Entropy at 298.15 K (vibrations below 60 cm^-1 counted as 60): 380.3 J/(mol K)
Rotational constants (GHz): 2.924, 0.782, 0.716

**CCO[C@H]1NCC[C@H]2C[C@H](C(F)F)[C@@](Cl)(Br)[C@H]([N+](=O)[O-])[C@@H]21, C12H18BrClF2N2O3**

39
CCO[C@H]1NCC[C@H]2C[C@H](C(F)F)[C@@](Cl)(Br)[C@H]([N+](=O)[O-])[C@@H]21
C 0.76 -4.06 -2.12
C -0.08 -2.81 -2.25
O 0.03 -2.08 -1.02
C -0.70 -0.89 -1.01
N -2.12 -1.15 -0.88
C -2.86 0.11 -0.85
C -2.41 1.02 0.29
C -0.90 1.27 0.27
C -0.46 2.01 1.54
C 0.91 1.57 2.07
C 1.40 2.51 3.16
F 0.51 2.44 4.19
F 1.42 3.80 2.74
C 1.89 1.32 0.92
Cl 2.05 2.78 -0.08
Br 3.67 0.88 1.60
C 1.38 0.09 0.12
N 1.96 0.11 -1.26
O 3.02 -0.48 -1.42
O 1.36 0.72 -2.13
C -0.15 -0.06 0.14
H 1.80 -3.80 -1.93
H 0.71 -4.64 -3.04
H 0.39 -4.68 -1.30
H -1.13 -3.05 -2.43
H 0.28 -2.18 -3.07
H -0.57 -0.35 -1.95
H -2.28 -1.66 -0.02
H -2.71 0.61 -1.81
H -3.92 -0.11 -0.77
H -2.94 1.98 0.25
H -2.67 0.55 1.24
H -0.65 1.87 -0.61
H -1.18 1.84 2.34
H -0.44 3.09 1.36
H 0.82 0.60 2.57
H 2.38 2.26 3.55
H 1.82 -0.79 0.57
H -0.36 -0.65 1.04

Harmonic vibrations (cm^-1): 26, 34, 48, 58, 68, 86, 93, 112, 137, 147, 171, 181, 194, 198, 211, 235, 247, 258, 263, 298, 313, 323, 355, 374, 413, 434, 467, 497, 534, 550, 569, 614, 637, 666, 706, 742, 764, 825, 827, 846, 860, 885, 908, 910, 922, 940, 979, 1006, 1042, 1050, 1061, 1095, 1098, 1117, 1125, 1134, 1152, 1159, 1163, 1174, 1192, 1194, 1198, 1209, 1238, 1272, 1301, 1304, 1305, 1318, 1328, 1346, 1351, 1360, 1376, 1379, 1385, 1392, 1395, 1402, 1410, 1416, 1422, 1425, 1445, 1479, 1491, 1494, 1500, 1501, 1510, 1538, 1614, 2999, 3008, 3012, 3040, 3042, 3045, 3049, 3051, 3064, 3073, 3076, 3101, 3122, 3130, 3134, 3138, 3145, 3481
Zero-point energy: 816.5 kJ/mol
Entropy at 298.15 K (vibrations below 60 cm^-1 counted as 60): 631.3 J/(mol K)
Rotational constants (GHz): 0.333, 0.189, 0.145

**COc1ccc([C@H]2CC[C@H](C(N)=O)C2)cc1, C13H17NO2**

33
COc1ccc([C@H]2CC[C@H](C(N)=O)C2)cc1
C 0.83 -0.82 5.55
O 0.53 0.32 4.77
C 0.31 0.12 3.44
C -0.00 1.26 2.70
C -0.24 1.15 1.34
C -0.18 -0.08 0.68
C -0.44 -0.20 -0.79
C -1.79 0.33 -1.27
C -1.65 0.35 -2.80
C -0.15 0.63 -3.07
C 0.46 -0.43 -3.96
N 1.42 0.02 -4.82
O 0.17 -1.61 -3.89
C 0.53 0.58 -1.68
C 0.14 -1.20 1.44
C 0.38 -1.12 2.81
H 0.02 -1.55 5.51
H 1.76 -1.29 5.21
H 0.96 -0.46 6.57
H -0.06 2.21 3.21
H -0.49 2.05 0.78
H -0.38 -1.26 -1.08
H -1.94 1.34 -0.88
H -2.63 -0.28 -0.94
H -1.89 -0.63 -3.20
H -2.29 1.09 -3.27
H -0.00 1.61 -3.53
H 1.94 -0.66 -5.35
H 1.71 0.97 -4.82
H 1.53 0.13 -1.71
H 0.64 1.59 -1.29
H 0.20 -2.17 0.96
H 0.63 -2.01 3.36

Harmonic vibrations (cm^-1): 22, 34, 41, 58, 91, 100, 157, 168, 209, 225, 266, 282, 293, 328, 394, 406, 428, 464, 504, 545, 572, 589, 608, 645, 651, 737, 768, 781, 797, 825, 835, 845, 871, 937, 947, 948, 967, 978, 988, 1016, 1030, 1083, 1085, 1101, 1115, 1128, 1174, 1183, 1191, 1196, 1214, 1230, 1262, 1267, 1280, 1283, 1305, 1313, 1335, 1345, 1350, 1352, 1402, 1430, 1457, 1479, 1490, 1493, 1506, 1510, 1518, 1556, 1626, 1629, 1665, 1761, 3020, 3034, 3039, 3049, 3062, 3070, 3087, 3098, 3104, 3123, 3157, 3170, 3173, 3202, 3218, 3611, 3753
Zero-point energy: 739.5 kJ/mol
Entropy at 298.15 K (vibrations below 60 cm^-1 counted as 60): 523.5 J/(mol K)
Rotational constants (GHz): 1.570, 0.204, 0.198

**COc1ccc([C@H]2CC[C@@H](C(N)=O)C2)cc1, C13H17NO2**

33
COc1ccc([C@H]2CC[C@@H](C(N)=O)C2)cc1
C 4.51 -0.87 3.26
O 3.56 -1.61 2.51
C 2.61 -0.89 1.86
C 1.69 -1.63 1.11
C 0.68 -1.00 0.42
C 0.55 0.40 0.44
C -0.54 1.08 -0.34
C -0.43 0.89 -1.86
C -1.82 1.25 -2.35
C -2.75 0.55 -1.33
C -2.98 -0.88 -1.78
N -4.10 -1.07 -2.53
O -2.22 -1.79 -1.52
C -1.97 0.60 0.00
C 1.47 1.12 1.19
C 2.50 0.50 1.90
H 4.02 -0.30 4.05
H 5.17 -1.61 3.71
H 5.08 -0.20 2.62
H 1.79 -2.71 1.10
H -0.03 -1.59 -0.15
H -0.47 2.16 -0.13
H -0.21 -0.15 -2.08
H 0.35 1.51 -2.30
H -1.98 2.33 -2.30
H -2.02 0.93 -3.38
H -3.71 1.06 -1.26
H -4.25 -1.97 -2.94
H -4.70 -0.31 -2.78
H -1.94 -0.39 0.45
H -2.45 1.28 0.71
H 1.40 2.20 1.22
H 3.19 1.10 2.46

Harmonic vibrations (cm^-1): 29, 37, 52, 74, 106, 130, 144, 195, 209, 231, 272, 276, 295, 318, 397, 419, 432, 463, 515, 550, 570, 588, 590, 647, 686, 742, 757, 773, 788, 821, 828, 856, 878, 926, 940, 946, 970, 985, 1002, 1027, 1033, 1071, 1086, 1091, 1116, 1129, 1172, 1183, 1193, 1198, 1213, 1224, 1246, 1269, 1282, 1291, 1306, 1316, 1340, 1341, 1345, 1353, 1396, 1431, 1457, 1479, 1488, 1493, 1505, 1506, 1518, 1555, 1627, 1629, 1666, 1754, 3018, 3027, 3040, 3059, 3062, 3076, 3084, 3094, 3114, 3127, 3155, 3167, 3170, 3202, 3217, 3609, 3751
Zero-point energy: 740.1 kJ/mol
Entropy at 298.15 K (vibrations below 60 cm^-1 counted as 60): 516.9 J/(mol K)
Rotational constants (GHz): 1.502, 0.232, 0.212